# Calculated bond dissociation enthalpies (isolated molecules, 298.15 K, machine-learned potential, ±2 kJ/mol)

## COP(=O)(OC)OC=CCF

bond: radicals formed | bond dissociation enthalpy (kJ/mol)
C-O: [CH3] + COP([O])(=O)OC=CCF | 382
O-P: C[O] + CO[P](=O)OC=CCF | 474
O-P: CO[P](=O)OC + [O]C=CCF | 369
C-O: COP([O])(=O)OC + [CH]=CCF | 436
C-C: [CH]=COP(=O)(OC)OC + [CH2]F | 441
C-F: [CH2]C=COP(=O)(OC)OC + [F] | 404
C-H: [CH2]OP(=O)(OC)OC=CCF + [H] | 420
C-H: COP(=O)(OC)O[C]=CCF + [H] | 471
C-H: COP(=O)(OC)OC=[C]CF + [H] | 474
C-H: COP(=O)(OC)OC=C[CH]F + [H] | 356

## COc1ccc(C=CCC=O)cc1

C-O: [CH3] + [O]c1ccc(C=CCC=O)cc1 | 257
C-O: C[O] + O=CCC=Cc1cc[c]cc1 | 427
C-C: COc1cc[c]cc1 + [CH]=CCC=O | 492
C-C: [CH]=Cc1ccc(OC)cc1 + [CH2]C=O | 391
C-C: [CH2]C=Cc1ccc(OC)cc1 + [CH]=O | 267
C-H: [CH2]Oc1ccc(C=CCC=O)cc1 + [H] | 409
C-H: COc1[c]cc(C=CCC=O)cc1 + [H] | 471
C-H: COc1c[c]c(C=CCC=O)cc1 + [H] | 469
C-H: COc1ccc([C]=CCC=O)cc1 + [H] | 436
C-H: COc1ccc(C=[C]CC=O)cc1 + [H] | 455
C-H: COc1ccc(C=C[CH]C=O)cc1 + [H] | 310
C-H: COc1ccc(C=CC[C]=O)cc1 + [H] | 372

## COc1ccc(C=CC[SiH3])cc1

C-O: [CH3] + [O]c1ccc(C=CC[SiH3])cc1 | 254
C-O: C[O] + [SiH3]CC=Cc1cc[c]cc1 | 427
C-C: COc1cc[c]cc1 + [CH]=CC[SiH3] | 493
C-C: [CH]=Cc1ccc(OC)cc1 + [CH2][SiH3] | 414
C-Si: [CH2]C=Cc1ccc(OC)cc1 + [SiH3] | 283
C-H: [CH2]Oc1ccc(C=CC[SiH3])cc1 + [H] | 408
C-H: COc1[c]cc(C=CC[SiH3])cc1 + [H] | 471
C-H: COc1c[c]c(C=CC[SiH3])cc1 + [H] | 468
C-H: COc1ccc([C]=CC[SiH3])cc1 + [H] | 436
C-H: COc1ccc(C=[C]C[SiH3])cc1 + [H] | 447
C-H: COc1ccc(C=C[CH][SiH3])cc1 + [H] | 341
Si-H: COc1ccc(C=CC[SiH2])cc1 + [H] | 384

## COc1ccc(CC=COc2ccccc2)cc1

C-O: [CH3] + [O]c1ccc(CC=COc2ccccc2)cc1 | 265
C-O: C[O] + [c]1ccc(CC=COc2ccccc2)cc1 | 425
C-C: COc1cc[c]cc1 + [CH2]C=COc1ccccc1 | 368
C-C: [CH2]c1ccc(OC)cc1 + [CH]=COc1ccccc1 | 383
C-O: [CH]=CCc1ccc(OC)cc1 + [O]c1ccccc1 | 335
C-O: COc1ccc(CC=C[O])cc1 + [c]1ccccc1 | 319
C-H: [CH2]Oc1ccc(CC=COc2ccccc2)cc1 + [H] | 408
C-H: COc1[c]cc(CC=COc2ccccc2)cc1 + [H] | 470
C-H: COc1c[c]c(CC=COc2ccccc2)cc1 + [H] | 473
C-H: COc1ccc([CH]C=COc2ccccc2)cc1 + [H] | 326
C-H: COc1ccc(C[C]=COc2ccccc2)cc1 + [H] | 466
C-H: COc1ccc(CC=[C]Oc2ccccc2)cc1 + [H] | 454
C-H: COc1ccc(CC=COc2[c]cccc2)cc1 + [H] | 475
C-H: COc1ccc(CC=COc2c[c]ccc2)cc1 + [H] | 471
C-H: COc1ccc(CC=COc2cc[c]cc2)cc1 + [H] | 475